Electron affinities of radicals, calculated (isolated molecules, 298.15 K, from a machine-learned potential, ±2 kJ/mol):

radical,anion,electron affinity (kJ/mol)
[CH2]C(=O)Nc1cc(N)nc(CC)n1,[CH2-]C(=O)Nc1cc(N)nc(CC)n1,209
CCc1nc([NH])cc(NC(C)=O)n1,CCc1nc([NH-])cc(NC(C)=O)n1,268
CCc1nc(N)cc([N]C(C)=O)n1,CCc1nc(N)cc([N-]C(C)=O)n1,301